Calculated positions (Å) and forces (eV/Å, ±0.009), a distorted molecule. Atoms in the order of the SMILES, hydrogens last

**CCCSSCc1ccc(F)cc1**

Energy above the relaxed shape: 0.338 eV

atom x y z Fx Fy Fz
C1 3.095 0.705 -0.257 0.109 -0.926 -0.613
C2 2.359 0.320 1.008 1.091 1.499 1.704
C3 1.432 -0.805 0.840 -1.335 -0.968 -0.544
S4 0.437 -1.318 2.308 0.231 0.683 -0.244
S5 -0.617 0.383 2.760 -0.304 -0.495 -0.365
C6 -2.176 0.144 1.725 1.365 0.640 0.815
C7 -1.844 0.038 0.291 -0.614 0.165 -0.421
C8 -1.498 1.178 -0.430 0.369 -0.950 -0.814
C9 -1.150 1.062 -1.779 -0.284 1.202 0.161
C10 -1.244 -0.160 -2.388 0.122 -1.702 -0.258
F11 -0.920 -0.280 -3.689 0.004 0.280 -0.085
C12 -1.614 -1.342 -1.735 -0.129 2.537 2.093
C13 -1.936 -1.195 -0.355 0.750 0.949 -1.787
H14 3.728 1.572 -0.142 0.428 -0.004 0.301
H15 2.413 0.980 -1.049 -0.491 -0.004 -0.181
H16 3.660 -0.163 -0.657 -0.010 0.614 0.295
H17 3.066 0.117 1.849 -0.262 -0.097 -0.721
H18 1.820 1.194 1.386 -0.207 0.003 -0.183
H19 0.737 -0.622 0.001 0.237 -0.114 0.374
H20 1.975 -1.713 0.614 0.155 -0.387 -0.133
H21 -2.725 1.036 2.014 -0.274 0.026 -0.244
H22 -2.638 -0.730 2.120 -0.501 -0.602 0.198
H23 -1.456 2.121 0.054 0.050 0.682 0.322
H24 -0.893 1.943 -2.379 -0.028 -0.462 0.303
H25 -1.654 -2.256 -2.235 -0.077 -1.205 -0.695
H26 -2.248 -2.012 0.210 -0.392 -1.365 0.723

Bond to hydrogen, length, relaxed length, force on H away from its neighbour:
C1–H14 1.080 1.089 0.280
C1–H15 1.081 1.090 0.441
C1–H16 1.110 1.090 -0.591
C2–H17 1.117 1.091 -0.691
C2–H18 1.094 1.091 0.041
C3–H19 1.105 1.090 -0.452
C3–H20 1.082 1.092 0.430
C6–H21 1.087 1.092 0.095
C6–H22 1.065 1.088 0.785
C8–H23 1.061 1.082 0.755
C9–H24 1.096 1.080 -0.544
C12–H25 1.043 1.080 1.393
C13–H26 1.041 1.081 1.581